# Calculated geometry and vibrations (isolated molecules, Å, at the energy minimum)

## C1C[C@H]2CC[C@H]2S1, C6H10S

Vibrational wavenumbers, cm⁻¹: 45, 242, 315, 351, 464, 574, 667, 696, 704, 774, 849, 878, 918, 953, 965, 982, 1008, 1044, 1074, 1090, 1158, 1188, 1192, 1240, 1250, 1261, 1275, 1295, 1298, 1337, 1359, 1477, 1480, 1492, 1508, 3042, 3062, 3064, 3068, 3086, 3094, 3107, 3119, 3126, 3135
Zero-point energy: 391 kJ/mol
Entropy at 298.15 K (vibrations below 60 cm^-1 counted as 60): 336.2 J/(mol K)
Rotational constants (GHz): 3.376, 2.393, 1.731

17
C1C[C@H]2CC[C@H]2S1 C6H10S
H -1.258 2.381 1.112
H 0.099 -0.255 -2.451
H 2.219 0.388 -0.485
C 0.426 -0.522 0.585
C 1.138 0.290 -0.538
H -1.367 -1.017 -0.603
C 0.588 -0.702 -1.589
H 1.358 -1.392 -1.931
C -0.402 0.397 1.464
C -0.951 1.495 0.560
C -0.326 -1.323 -0.507
H -0.291 -2.405 -0.410
H -1.798 1.145 -0.028
H -1.209 -0.144 1.962
S 0.425 1.955 -0.532
H 0.233 0.846 2.229
H 1.113 -1.138 1.163

## C1C[C@H]2CC[C@H]2S[C@H]1COc1nnsn1, C9H13N3OS2

Vibrational wavenumbers, cm⁻¹: 26, 45, 48, 114, 124, 154, 171, 248, 270, 295, 318, 347, 390, 431, 474, 504, 547, 559, 623, 627, 663, 745, 748, 757, 775, 850, 855, 858, 887, 918, 935, 954, 978, 998, 1002, 1024, 1054, 1066, 1075, 1109, 1136, 1151, 1171, 1210, 1228, 1231, 1248, 1256, 1268, 1277, 1288, 1300, 1317, 1337, 1368, 1373, 1383, 1402, 1419, 1485, 1489, 1497, 1501, 1517, 1563, 3027, 3033, 3040, 3046, 3061, 3071, 3073, 3082, 3088, 3101, 3103, 3119, 3150
Zero-point energy: 586 kJ/mol
Entropy at 298.15 K (vibrations below 60 cm^-1 counted as 60): 485.2 J/(mol K)
Rotational constants (GHz): 1.133, 0.247, 0.231

28
C1C[C@H]2CC[C@H]2S[C@H]1COc1nnsn1 C9H13N3OS2
C -2.102 -1.502 0.939
N 1.190 2.893 2.207
H -2.906 -0.133 -1.359
S -0.761 0.479 -1.951
S 3.150 4.192 1.649
N 1.885 3.873 2.672
C 1.726 2.440 1.024
C -1.751 -1.822 -0.537
H -3.104 -1.827 1.209
H -1.401 -1.885 1.680
H 1.705 -1.803 -0.313
C -0.337 -2.332 -0.768
H 1.353 -0.504 -2.233
H -0.203 -3.256 -0.201
N 2.805 3.034 0.564
C 1.697 0.972 -0.787
C -2.015 0.015 0.643
H -0.205 -2.581 -1.824
C 0.842 -0.149 -1.335
H 2.709 0.616 -0.575
C 0.726 -1.320 -0.358
H -2.460 -2.478 -1.040
H 1.758 1.806 -1.485
H 0.519 -0.944 0.644
H -1.108 0.483 1.014
O 1.109 1.430 0.439
H -2.868 0.619 0.947
C -1.952 -0.316 -0.865

## C1C[C@H]2CC[C@H]2S[C@@H]1COc1nnsn1, C9H13N3OS2

Vibrational wavenumbers, cm⁻¹: 27, 36, 47, 82, 157, 171, 222, 249, 282, 294, 320, 344, 386, 400, 449, 536, 552, 566, 600, 623, 690, 731, 744, 758, 814, 840, 853, 882, 888, 906, 929, 948, 975, 982, 993, 1026, 1057, 1092, 1101, 1108, 1133, 1138, 1182, 1200, 1210, 1227, 1248, 1254, 1264, 1271, 1292, 1305, 1311, 1349, 1355, 1374, 1396, 1401, 1413, 1484, 1487, 1491, 1497, 1509, 1553, 3021, 3026, 3048, 3062, 3067, 3074, 3077, 3079, 3081, 3086, 3122, 3139, 3145
Zero-point energy: 586 kJ/mol
Entropy at 298.15 K (vibrations below 60 cm^-1 counted as 60): 483.9 J/(mol K)
Rotational constants (GHz): 1.062, 0.235, 0.228

28
C1C[C@H]2CC[C@H]2S[C@@H]1COc1nnsn1 C9H13N3OS2
H -3.475 0.824 -0.998
C -1.600 0.854 1.452
C 2.288 -0.256 0.782
H -0.905 1.976 -1.788
C 2.932 -1.838 -0.843
H -3.914 1.651 0.513
N 2.218 -3.915 -0.822
H 1.268 0.943 -1.419
C -0.812 1.262 -0.969
H 2.749 0.660 1.141
H -3.370 -0.536 1.625
H -2.228 -0.913 0.321
C 0.830 -0.016 0.437
H 0.416 -0.936 0.016
H 0.997 2.058 -0.080
O 3.054 -0.600 -0.390
H -1.689 2.771 0.304
C -1.743 1.692 0.160
S 0.012 0.306 2.026
C -2.672 -0.111 0.908
N 3.553 -2.201 -1.948
H -2.011 1.414 2.292
C 0.645 1.132 -0.543
N 2.176 -2.780 -0.195
H -1.137 0.296 -1.366
H 2.393 -1.040 1.530
C -3.150 1.059 0.013
S 3.174 -3.756 -2.156

## C1C[C@H]2CC[C@H]2c2[nH]nnc21, C8H11N3

Vibrational wavenumbers, cm⁻¹: 92, 155, 187, 286, 307, 358, 420, 446, 554, 568, 628, 682, 703, 724, 744, 762, 875, 904, 933, 943, 949, 996, 1014, 1020, 1070, 1081, 1104, 1116, 1176, 1197, 1211, 1222, 1246, 1252, 1267, 1273, 1287, 1302, 1328, 1351, 1383, 1392, 1403, 1483, 1486, 1499, 1507, 1528, 1643, 3032, 3039, 3062, 3067, 3074, 3076, 3081, 3099, 3121, 3136, 3667
Zero-point energy: 494 kJ/mol
Entropy at 298.15 K (vibrations below 60 cm^-1 counted as 60): 373.4 J/(mol K)
Rotational constants (GHz): 2.038, 1.095, 0.818

22
C1C[C@H]2CC[C@H]2c2[nH]nnc21 C8H11N3
C -0.264 1.008 -0.665
H 1.526 0.358 -2.915
C -1.025 0.630 0.644
H -2.236 -1.044 0.101
H 0.359 -1.805 1.503
H 1.682 1.982 -0.036
H -0.682 -2.833 0.544
H -1.888 -0.947 1.819
N 1.261 -2.258 -1.332
H 0.879 0.412 1.717
C 0.459 -1.443 -0.590
H 0.223 2.974 0.172
C 0.451 -0.194 -1.152
N 1.268 -0.322 -2.223
H -0.849 1.477 -1.457
C 0.618 1.960 0.191
N 1.750 -1.574 -2.327
C 0.168 1.193 1.452
H -1.888 1.286 0.755
C -1.450 -0.820 0.827
C -0.301 -1.816 0.633
H -0.063 1.776 2.340

## C1C[C@H]2CC[C@@H]2c2[nH]nnc21, C8H11N3

Vibrational wavenumbers, cm⁻¹: 102, 155, 252, 261, 288, 356, 419, 442, 492, 546, 572, 674, 706, 723, 742, 811, 878, 889, 938, 971, 975, 992, 1015, 1038, 1057, 1072, 1122, 1159, 1183, 1202, 1220, 1226, 1233, 1238, 1262, 1273, 1294, 1308, 1334, 1360, 1380, 1408, 1428, 1489, 1491, 1505, 1510, 1525, 1622, 3004, 3019, 3038, 3041, 3066, 3072, 3088, 3097, 3130, 3141, 3674
Zero-point energy: 493 kJ/mol
Entropy at 298.15 K (vibrations below 60 cm^-1 counted as 60): 373.1 J/(mol K)
Rotational constants (GHz): 2.184, 0.982, 0.708

22
C1C[C@H]2CC[C@@H]2c2[nH]nnc21 C8H11N3
H -0.925 0.325 1.206
H -0.674 -1.636 2.676
C -0.181 1.241 -1.300
H 1.137 0.105 2.371
H 1.111 -1.254 -0.365
C -1.573 -0.737 -0.517
N 0.177 2.340 -2.020
H 2.819 1.775 -0.556
H -1.871 0.445 -2.329
H 0.022 -2.572 1.331
C -0.641 -0.584 0.665
C 0.903 0.835 -0.557
C 0.821 -0.398 0.254
C 1.200 -0.757 1.709
C -1.542 0.601 -1.303
C -0.132 -1.572 1.737
H -2.252 1.298 -0.852
N 1.872 1.713 -0.885
H -1.228 -1.556 -1.152
H 2.134 -1.287 1.874
H -2.599 -0.958 -0.223
N 1.421 2.631 -1.764

## C1C[C@H]2CC[C@]3(Cc4nnns4)NCC[C@@]23C1, C12H18N4S

Vibrational wavenumbers, cm⁻¹: 38, 59, 76, 140, 173, 207, 249, 258, 273, 283, 324, 373, 412, 452, 470, 510, 547, 565, 581, 596, 610, 655, 665, 678, 700, 742, 771, 777, 808, 847, 862, 875, 883, 900, 905, 930, 932, 940, 946, 953, 984, 1003, 1027, 1034, 1043, 1072, 1088, 1132, 1136, 1152, 1167, 1187, 1204, 1209, 1226, 1234, 1242, 1249, 1261, 1273, 1279, 1291, 1296, 1297, 1308, 1316, 1330, 1340, 1351, 1389, 1408, 1474, 1489, 1492, 1502, 1515, 1518, 1522, 1537, 1543, 1559, 2954, 3046, 3051, 3058, 3070, 3071, 3079, 3082, 3094, 3105, 3113, 3117, 3122, 3123, 3130, 3137, 3173, 3499
Zero-point energy: 788 kJ/mol
Entropy at 298.15 K (vibrations below 60 cm^-1 counted as 60): 481.2 J/(mol K)
Rotational constants (GHz): 1.078, 0.284, 0.252

35
C1C[C@H]2CC[C@]3(Cc4nnns4)NCC[C@@]23C1 C12H18N4S
C 1.630 -1.257 0.527
H 0.152 2.672 -1.156
C 0.886 1.933 -0.834
H 2.796 2.905 -0.309
H 1.326 -1.137 -1.634
H 0.434 -2.480 -0.914
H -0.737 2.546 0.877
H 1.405 1.565 -1.719
N -2.316 -4.612 -0.061
C -1.932 1.236 -0.452
C -0.886 1.482 0.710
H -2.036 2.120 -1.076
S -2.739 -2.572 -1.355
H -1.214 1.042 1.648
H -2.080 -0.599 0.965
H 2.619 -1.691 0.391
C 1.685 0.276 0.516
C 0.315 0.790 0.048
C -1.823 -2.463 0.075
H 1.448 3.435 0.674
H 2.260 0.362 -0.414
H 3.327 1.412 1.447
C 2.254 1.463 1.269
N -1.463 0.081 -1.315
H -0.680 -1.476 1.527
C 1.896 2.564 0.200
H -1.041 0.466 -2.152
C -1.245 -1.210 0.641
H -2.917 1.005 -0.051
N -2.915 -4.225 -1.120
C 0.747 -1.449 -0.762
C -0.402 -0.474 -0.455
H 1.752 1.651 2.218
N -1.686 -3.633 0.647
H 1.183 -1.729 1.397